Effects of one substituent, calculated (isolated molecules, 298.15 K, ±0.5 kcal/mol)

**Bond dissociation enthalpy**

substituent: molecule; product; bond dissociation enthalpy (kcal/mol)
chloro: OCC(Br)CCl; [CH2]O + ClC[CH]Br; 87.4
ethyl: CCCC(Br)CO; CCC[CH]Br + [CH2]O; 87.5
H: CC(Br)CO; C[CH]Br + [CH2]O; 87.5
methyl: CCC(Br)CO; CC[CH]Br + [CH2]O; 87.7
vinyl: C=CCC(Br)CO; C=CC[CH]Br + [CH2]O; 87.7
fluoro: OCC(Br)CF; [CH2]O + FC[CH]Br; 88.2
hydroxymethyl: OCCC(Br)CO; OCC[CH]Br + [CH2]O; 88.7
cyano: N#CCC(Br)CO; N#CC[CH]Br + [CH2]O; 88.7
methoxy: COCC(Br)CO; COC[CH]Br + [CH2]O; 88.7
acetoxy: CC(=O)OCC(Br)CO; CC(=O)OC[CH]Br + [CH2]O; 89.3
dimethylamino: CN(C)CC(Br)CO; CN(C)C[CH]Br + [CH2]O; 89.5

**Deprotonation enthalpy**

substituent: molecule; product; deprotonation enthalpy (kcal/mol)
methylsulfonyl: CC(=O)Oc1cc(S(C)(=O)=O)[nH]n1; CC(=O)Oc1cc(S(C)(=O)=O)[n-]n1; 326.8
methylsulfinyl: CC(=O)Oc1cc(S(C)=O)[nH]n1; CC(=O)Oc1cc(S(C)=O)[n-]n1; 332.0
fluoro: CC(=O)Oc1cc(F)[nH]n1; CC(=O)Oc1cc(F)[n-]n1; 334.2
carboxy: CC(=O)Oc1cc(C(=O)O)[nH]n1; CC(=O)Oc1cc(C(=O)O)[n-]n1; 334.6
carbamoyl: CC(=O)Oc1cc(C(N)=O)[nH]n1; CC(=O)Oc1cc(C(N)=O)[n-]n1; 336.3
dihydroxyboryl: CC(=O)Oc1cc(B(O)O)[nH]n1; CC(=O)Oc1cc(B(O)O)[n-]n1; 336.8
fluoromethyl: CC(=O)Oc1cc(CF)[nH]n1; CC(=O)Oc1cc(CF)[n-]n1; 336.9
methoxycarbonyl: COC(=O)c1cc(OC(C)=O)n[nH]1; COC(=O)c1cc(OC(C)=O)n[n-]1; 337.2
methylthio: CSc1cc(OC(C)=O)n[nH]1; CSc1cc(OC(C)=O)n[n-]1; 338.5
vinyl: C=Cc1cc(OC(C)=O)n[nH]1; C=Cc1cc(OC(C)=O)n[n-]1; 339.3
dimethylamino: CC(=O)Oc1cc(N(C)C)[nH]n1; CC(=O)Oc1cc(N(C)C)[n-]n1; 342.3
tert-butyl: CC(=O)Oc1cc(C(C)(C)C)[nH]n1; CC(=O)Oc1cc(C(C)(C)C)[n-]n1; 342.6

**Proton affinity**

substituent: molecule; product; proton affinity (kcal/mol)
cyano: C=CCCSCC#N; C=CCC[SH+]CC#N; 192.2
4-cyanophenyl: C=CCCSCc1ccc(C#N)cc1; C=CCC[SH+]Cc1ccc(C#N)cc1; 202.2
4-(trifluoromethyl)phenyl: C=CCCSCc1ccc(C(F)(F)F)cc1; C=CCC[SH+]Cc1ccc(C(F)(F)F)cc1; 203.4
H: C=CCCSC; C=CCC[SH+]C; 205.4
methyl: C=CCCSCC; C=CCC[SH+]CC; 207.9
cyclobutyl: C=CCCSCC1CCC1; C=CCC[SH+]CC1CCC1; 208.3
4-methylphenyl: C=CCCSCc1ccc(C)cc1; C=CCC[SH+]Cc1ccc(C)cc1; 210.9